Effects of one substituent, calculated (isolated molecules, 298.15 K, from a machine-learned potential, ±2 kJ/mol):

**Bond dissociation enthalpy**

| substituent | molecule | product | bond dissociation enthalpy (kJ/mol) |
| --- | --- | --- | --- |
| methylthio | CSc1ccc(C(C)=O)o1 | CSc1c[c]c(C(C)=O)o1 + [H] | 502.4 |
| cyclobutyl | CC(=O)c1ccc(C2CCC2)o1 | CC(=O)c1[c]cc(C2CCC2)o1 + [H] | 503.1 |
| methoxy | COc1ccc(C(C)=O)o1 | COc1c[c]c(C(C)=O)o1 + [H] | 503.6 |
| ethynyl | C#Cc1ccc(C(C)=O)o1 | C#Cc1c[c]c(C(C)=O)o1 + [H] | 507.3 |
| methylsulfonyl | CC(=O)c1ccc(S(C)(=O)=O)o1 | CC(=O)c1[c]cc(S(C)(=O)=O)o1 + [H] | 508.2 |

| substituent | molecule | product | bond dissociation enthalpy (kJ/mol) |
| --- | --- | --- | --- |
| amino | NC(=O)c1cc(N)ccn1 | NC(=O)c1cc(N)c[c]n1 + [H] | 452.3 |
| hydroxymethyl | NC(=O)c1cc(CO)ccn1 | NC(=O)c1cc(CO)c[c]n1 + [H] | 452.4 |
| vinyl | C=Cc1ccnc(C(N)=O)c1 | C=Cc1c[c]nc(C(N)=O)c1 + [H] | 452.9 |
| ethynyl | C#Cc1ccnc(C(N)=O)c1 | C#Cc1c[c]nc(C(N)=O)c1 + [H] | 454.0 |
| chloro | NC(=O)c1cc(Cl)ccn1 | NC(=O)c1cc(Cl)c[c]n1 + [H] | 454.2 |

**Hydrolysis of the C(=O)-O bond with O**

| substituent | molecule | product | reaction enthalpy (kJ/mol) |
| --- | --- | --- | --- |
| carbamoyl | CCOC(=O)C(O)C(N)=O | CCO + NC(=O)C(O)C(=O)O | 3.9 |
| methoxy | CCOC(=O)C(O)OC | CCO + COC(O)C(=O)O | 23.2 |
| methylsulfonyl | CCOC(=O)C(O)S(C)(=O)=O | CCO + CS(=O)(=O)C(O)C(=O)O | 23.7 |
| chloro | CCOC(=O)C(O)Cl | CCO + O=C(O)C(O)Cl | 25.4 |
| trifluoromethyl | CCOC(=O)C(O)C(F)(F)F | CCO + O=C(O)C(O)C(F)(F)F | 25.7 |